## Bond dissociation enthalpy by substituent, computed (gas phase, 298.15 K, ±2 kJ/mol)

substituent: molecule, product, bond dissociation enthalpy (kJ/mol)
- H: CNC(=O)OCC(=O)O, C[N]C(=O)OCC(=O)O + [H], 449
- isopropyl: CC(C)CNC(=O)OCC(=O)O, CC(C)C[N]C(=O)OCC(=O)O + [H], 451
- tert-butyl: CC(C)(C)CNC(=O)OCC(=O)O, CC(C)(C)C[N]C(=O)OCC(=O)O + [H], 451
- dimethylamino: CN(C)CNC(=O)OCC(=O)O, CN(C)C[N]C(=O)OCC(=O)O + [H], 452
- cyclopropyl: O=C(O)COC(=O)NCC1CC1, O=C(O)COC(=O)[N]CC1CC1 + [H], 452
- benzyl: O=C(O)COC(=O)NCCc1ccccc1, O=C(O)COC(=O)[N]CCc1ccccc1 + [H], 453
- methylthio: CSCNC(=O)OCC(=O)O, CSC[N]C(=O)OCC(=O)O + [H], 453
- carbamoyl: NC(=O)CNC(=O)OCC(=O)O, NC(=O)C[N]C(=O)OCC(=O)O + [H], 454
- hydroxymethyl: O=C(O)COC(=O)NCCO, O=C(O)COC(=O)[N]CCO + [H], 455
- phenyl: O=C(O)COC(=O)NCc1ccccc1, O=C(O)COC(=O)[N]Cc1ccccc1 + [H], 456
- trifluoromethyl: O=C(O)COC(=O)NCC(F)(F)F, O=C(O)COC(=O)[N]CC(F)(F)F + [H], 458
- fluoro: O=C(O)COC(=O)NCF, O=C(O)COC(=O)[N]CF + [H], 460
- formyl: O=CCNC(=O)OCC(=O)O, O=CC[N]C(=O)OCC(=O)O + [H], 460
- bromo: O=C(O)COC(=O)NCBr, O=C(O)COC(=O)[N]CBr + [H], 462
- carboxy: O=C(O)CNC(=O)OCC(=O)O, O=C(O)C[N]C(=O)OCC(=O)O + [H], 463
- acetamido: CC(=O)NCNC(=O)OCC(=O)O, CC(=O)NC[N]C(=O)OCC(=O)O + [H], 463
- chloro: O=C(O)COC(=O)NCCl, O=C(O)COC(=O)[N]CCl + [H], 465
- acetoxy: CC(=O)OCNC(=O)OCC(=O)O, CC(=O)OC[N]C(=O)OCC(=O)O + [H], 467
- nitro: O=C(O)COC(=O)NC[N+](=O)[O-], O=C(O)COC(=O)[N]C[N+](=O)[O-] + [H], 471
- methylsulfonyl: CS(=O)(=O)CNC(=O)OCC(=O)O, CS(=O)(=O)C[N]C(=O)OCC(=O)O + [H], 472